Calculated tautomers (gas phase, 298.15 K, ±0.6 kcal/mol):

tautomer A: tautomer B | ΔH (A to B) (kcal/mol) | ΔG (A to B) (kcal/mol) | B at equilibrium (%)
- CC(O)=NCS(=O)(=O)NC[N+](=O)[O-]: CC(=O)NCS(=O)(=O)NC[N+](=O)[O-] | -11.0 | -11.6 | >99
- CC(O)=NCS(=O)(=O)NC=[N+]([O-])O: CC(=O)NCS(=O)(=O)NC[N+](=O)[O-] | -25.1 | -25.1 | >99
- C=C(O)NCS(=O)(=O)NC=[N+]([O-])O: CC(=O)NCS(=O)(=O)NC[N+](=O)[O-] | -35.9 | -36.7 | >99
- C=C(O)NCS(=O)(=O)NC[N+](=O)[O-]: CC(=O)NCS(=O)(=O)NC[N+](=O)[O-] | -24.9 | -26.0 | >99
- N=c1cc[nH]c(C(Cl)(NN)OC2(CCO)CCCCCSC2)n1: NNC(Cl)(OC1(CCO)CCCCCSC1)c1nccc(N)n1 | -21.2 | -20.5 | >99
- N=c1ccnc(C(Cl)(NN)OC2(CCO)CCCCCSC2)[nH]1: NNC(Cl)(OC1(CCO)CCCCCSC1)c1nccc(N)n1 | -17.1 | -16.2 | >99